Calculated bonds broken and formed (gas phase, 298.15 K, bond dissociation enthalpies in kJ/mol, ±1.9 kJ/mol)

O=CC(=O)C(=O)O + hydrogen sulfide, S → O=CS + O=CC(=O)O: ΔH -22.5 kJ/mol
  broken: C-C in O=CC(=O)C(=O)O 288.0, S-H in hydrogen sulfide, S 380.5
  formed: C-S in O=CS 309.2, C-H in O=CC(=O)O 381.8